**Conformers, computed (isolated molecules, atoms numbered as in the SMILES, hydrogens last, ±0.4 kJ/mol)**

Nc1cc2c(cc1NCc1cccnn1)CCNC2

conformer: shape, energy above the lowest (kJ/mol)
- 1: H20-N1-C2-C3 -11°; C6-C7-N8-C9 -10°; C7-N8-C9-C10 77°; N8-C9-C10-C11 33°, 0.0
- 2: H20-N1-C2-C3 127°; C6-C7-N8-C9 17°; C7-N8-C9-C10 58°; N8-C9-C10-C11 26°, 0.7
- 3: H20-N1-C2-C3 128°; C6-C7-N8-C9 16°; C7-N8-C9-C10 58°; N8-C9-C10-C11 25°, 0.7
- 4: H20-N1-C2-C3 129°; C6-C7-N8-C9 -64°; C7-N8-C9-C10 -59°; N8-C9-C10-C11 143°; hydrogen bond N1-H···N15 2.20 Å, 1.1
- 5: H20-N1-C2-C3 -7°; C6-C7-N8-C9 65°; C7-N8-C9-C10 58°; N8-C9-C10-C11 -139°; hydrogen bond N1-H···N15 2.19 Å, 1.6

C[S@@](=O)/C=N\C(=O)CCCO

- 1: C1-S2-C4-N5 -93°; C4-N5-C6-O7 81°; N5-C6-C8-C9 175°; C6-C8-C9-C10 -68°; C8-C9-C10-O11 -59°; hydrogen bond O11-H···O3 1.97 Å, 0.0
- 2: C1-S2-C4-N5 94°; C4-N5-C6-O7 -69°; N5-C6-C8-C9 -155°; C6-C8-C9-C10 64°; C8-C9-C10-O11 55°, 16.9
- 3: C1-S2-C4-N5 130°; C4-N5-C6-O7 -56°; N5-C6-C8-C9 -44°; C6-C8-C9-C10 -74°; C8-C9-C10-O11 53°; hydrogen bond O11-H···O3 2.23 Å, 19.4
- 4: C1-S2-C4-N5 92°; C4-N5-C6-O7 -73°; N5-C6-C8-C9 -176°; C6-C8-C9-C10 -178°; C8-C9-C10-O11 -60°, 20.3
- 5: C1-S2-C4-N5 99°; C4-N5-C6-O7 -42°; N5-C6-C8-C9 43°; C6-C8-C9-C10 65°; C8-C9-C10-O11 -56°, 23.6

CC(=O)CC(=O)OC(=O)CCC#N

- 1: C1-C2-C4-C5 -165°; C2-C4-C5-O6 -133°; C4-C5-O7-C8 22°; C5-O7-C8-O9 32°; O7-C8-C10-C11 176°, 0.0
- 2: C1-C2-C4-C5 -167°; C2-C4-C5-O6 -131°; C4-C5-O7-C8 17°; C5-O7-C8-O9 23°; O7-C8-C10-C11 -170°, 3.2
- 3: C1-C2-C4-C5 -180°; C2-C4-C5-O6 97°; C4-C5-O7-C8 166°; C5-O7-C8-O9 126°; O7-C8-C10-C11 130°, 5.4
- 4: C1-C2-C4-C5 -167°; C2-C4-C5-O6 -128°; C4-C5-O7-C8 15°; C5-O7-C8-O9 20°; O7-C8-C10-C11 -41°, 7.7
- 5: C1-C2-C4-C5 57°; C2-C4-C5-O6 22°; C4-C5-O7-C8 75°; C5-O7-C8-O9 4°; O7-C8-C10-C11 160°, 11.7

C=CO[C@@H](/C=C\[SiH3])C1CCC1

- 1: C1-C2-O3-C4 -6°; C2-O3-C4-C5 80°; O3-C4-C5-C6 28°; O3-C4-C8-C9 69°, 0.0
- 2: C1-C2-O3-C4 -9°; C2-O3-C4-C5 86°; O3-C4-C5-C6 19°; O3-C4-C8-C9 -50°, 0.9
- 3: C1-C2-O3-C4 173°; C2-O3-C4-C5 136°; O3-C4-C5-C6 4°; O3-C4-C8-C9 52°, 3.4
- 4: C1-C2-O3-C4 -7°; C2-O3-C4-C5 83°; O3-C4-C5-C6 22°; O3-C4-C8-C9 -175°, 4.5